Reaction thermochemistry, computed (isolated molecules, 298.15 K, machine-learned potential, ±4 kJ/mol)

reaction,heat of reaction (kJ/mol)
COc1ccc(C=CC(C=O)C2CCC2)cc1 + O[N+](=O)[O-] (nitric acid) -> COc1ccc(C=CC(C=O)C2CCC2)cc1[N+](=O)[O-] + O (water),-99
COc1ccc(C=CC(C=O)C2CCC2)cc1 + OO (hydrogen peroxide) -> COc1ccc(C=CC(C(=O)O)C2CCC2)cc1 + O (water),-369
COc1ccc(C=CC(C=O)C2CCC2)cc1 + [H][H] (hydrogen) -> COc1ccc(CCC(C=O)C2CCC2)cc1,-111
COc1ccc(C=CC(C=O)C2CCC2)cc1 + C#N (hydrogen cyanide) -> COc1ccc(C=CC(C(O)C#N)C2CCC2)cc1,-58
COc1ccc(C=CC(C=O)C2CCC2)cc1 + ClCl (chlorine) -> COc1ccc(C=CC(C=O)C2CCC2)cc1Cl + Cl (hydrogen chloride),-114
COc1ccc(C=CC(C=O)C2CCC2)cc1 + CN (methylamine) -> CN=CC(C=Cc1ccc(OC)cc1)C1CCC1 + O (water),-18
COc1ccc(C=CC(C=O)C2CCC2)cc1 + BrBr (bromine) -> COc1ccc(C(Br)C(Br)C(C=O)C2CCC2)cc1,-105
COc1ccc(C=CC(C=O)C2CCC2)cc1 + [H][H] (hydrogen) -> COc1ccc(C=CC(CO)C2CCC2)cc1,-70